**Proton affinities, calculated (gas phase, 298.15 K, ±1.9 kJ/mol)**

**OB(O)c1nnns1**

ion formed: atom; proton affinity (kJ/mol)
OB(O)c1[nH+]nns1: N; 875.7
OB(O)c1n[nH+]ns1: N; 857.5
OB(O)c1nn[nH+]s1: N; 823.1

**OB(O)c1nnon1**

OB(O)c1non[nH+]1: N; 791.0
OB(O)c1nno[nH+]1: N; 772.1
OB(O)c1n[nH+]on1: N; 734.9
OB([OH2+])c1nnon1: O; 696.8